Electron affinities of radicals (computed, isolated molecules, 298.15 K, ±0.6 kcal/mol)

| radical | anion | electron affinity (kcal/mol) |
| --- | --- | --- |
| [CH2]C(=O)Oc1cccc(NC(=O)CC(F)(F)F)c1 | [CH2-]C(=O)Oc1cccc(NC(=O)CC(F)(F)F)c1 | 56.3 |
| CC(=O)Oc1cccc([N]C(=O)CC(F)(F)F)c1 | CC(=O)Oc1cccc([N-]C(=O)CC(F)(F)F)c1 | 76.1 |
| CC(=O)Oc1cccc(NC(=O)[CH]C(F)(F)F)c1 | CC(=O)Oc1cccc(NC(=O)[CH-]C(F)(F)F)c1 | 66.3 |
| [CH2]C(=O)Oc1cccc(NC(=O)CCN)c1 | [CH2-]C(=O)Oc1cccc(NC(=O)CCN)c1 | 51.1 |
| CC(=O)Oc1cccc([N]C(=O)CCN)c1 | CC(=O)Oc1cccc([N-]C(=O)CCN)c1 | 67.8 |
| CC(=O)Oc1cccc(NC(=O)[CH]CN)c1 | CC(=O)Oc1cccc(NC(=O)[CH-]CN)c1 | 47.3 |
| [CH2]C(=O)Oc1cccc(NC(=O)CF)c1 | [CH2-]C(=O)Oc1cccc(NC(=O)CF)c1 | 53.5 |
| CC(=O)Oc1cccc([N]C(=O)CF)c1 | CC(=O)Oc1cccc([N-]C(=O)CF)c1 | 72.9 |
| CC(=O)Oc1cccc(NC(=O)[CH]F)c1 | CC(=O)Oc1cccc(NC(=O)[CH-]F)c1 | 46.6 |
| [CH2]C(=O)Oc1cccc(NC(=O)CN)c1 | [CH2-]C(=O)Oc1cccc(NC(=O)CN)c1 | 52.7 |
| CC(=O)Oc1cccc([N]C(=O)CN)c1 | CC(=O)Oc1cccc([N-]C(=O)CN)c1 | 68.5 |
| CC(=O)Oc1cccc(NC(=O)[CH]N)c1 | CC(=O)Oc1cccc(NC(=O)[CH-]N)c1 | 32.8 |
| [CH2]C(=O)Oc1cccc(NC(=O)CO)c1 | [CH2-]C(=O)Oc1cccc(NC(=O)CO)c1 | 57.3 |
| CC(=O)Oc1cccc([N]C(=O)CO)c1 | CC(=O)Oc1cccc([N-]C(=O)CO)c1 | 73.2 |
| CC(=O)Oc1cccc(NC(=O)[CH]O)c1 | CC(=O)Oc1cccc(NC(=O)[CH-]O)c1 | 37.7 |
| [CH2]C(=O)Oc1cccc(NC(=O)CS)c1 | [CH2-]C(=O)Oc1cccc(NC(=O)CS)c1 | 54.4 |
| CC(=O)Oc1cccc([N]C(=O)CS)c1 | CC(=O)Oc1cccc([N-]C(=O)CS)c1 | 72.5 |
| CC(=O)Oc1cccc(NC(=O)[CH]S)c1 | CC(=O)Oc1cccc(NC(=O)[CH-]S)c1 | 54.3 |
| CC(=O)Oc1cccc(NC(=O)C[S])c1 | CC(=O)Oc1cccc(NC(=O)C[S-])c1 | 68.0 |
| [CH2]C(=O)c1cccc(NC(=O)CC(=O)O)c1 | [CH2-]C(=O)c1cccc(NC(=O)CC(=O)O)c1 | 56.6 |
| CC(=O)c1cccc([N]C(=O)CC(=O)O)c1 | CC(=O)c1cccc([N-]C(=O)CC(=O)O)c1 | 88.0 |
| CC(=O)c1cccc(NC(=O)[CH]C(=O)O)c1 | CC(=O)c1cccc(NC(=O)[CH-]C(=O)O)c1 | 76.6 |
| CC(=O)c1cccc(NC(=O)CC([O])=O)c1 | CC(=O)c1cccc(NC(=O)CC(=O)[O-])c1 | 104.6 |
| [CH2]C(=O)c1cccc(NC(=O)CC(C)(C)C)c1 | [CH2-]C(=O)c1cccc(NC(=O)CC(C)(C)C)c1 | 51.4 |
| CC(=O)c1cccc([N]C(=O)CC(C)(C)C)c1 | CC(=O)c1cccc([N-]C(=O)CC(C)(C)C)c1 | 70.3 |
| CC(=O)c1cccc(NC(=O)[CH]C(C)(C)C)c1 | CC(=O)c1cccc(NC(=O)[CH-]C(C)(C)C)c1 | 49.1 |
| [CH2]C(=O)c1cccc(NC(=O)CC(F)(F)F)c1 | [CH2-]C(=O)c1cccc(NC(=O)CC(F)(F)F)c1 | 53.3 |
| CC(=O)c1cccc([N]C(=O)CC(F)(F)F)c1 | CC(=O)c1cccc([N-]C(=O)CC(F)(F)F)c1 | 79.7 |
| CC(=O)c1cccc(NC(=O)[CH]C(F)(F)F)c1 | CC(=O)c1cccc(NC(=O)[CH-]C(F)(F)F)c1 | 70.5 |
| [CH2]C(=O)c1cccc(NC(=O)CC2CC2)c1 | [CH2-]C(=O)c1cccc(NC(=O)CC2CC2)c1 | 50.7 |
| CC(=O)c1cccc([N]C(=O)CC2CC2)c1 | CC(=O)c1cccc([N-]C(=O)CC2CC2)c1 | 69.7 |
| CC(=O)c1cccc(NC(=O)[CH]C2CC2)c1 | CC(=O)c1cccc(NC(=O)[CH-]C2CC2)c1 | 44.5 |
| [CH2]C(=O)c1cccc(NC(=O)CC=O)c1 | [CH2-]C(=O)c1cccc(NC(=O)CC=O)c1 | 52.4 |
| CC(=O)c1cccc([N]C(=O)CC=O)c1 | CC(=O)c1cccc([N-]C(=O)CC=O)c1 | 78.8 |
| CC(=O)c1cccc(NC(=O)[CH]C=O)c1 | CC(=O)c1cccc(NC(=O)[CH-]C=O)c1 | 78.5 |
| [CH2]C(=O)c1cccc(NC(=O)CN(C)C)c1 | [CH2-]C(=O)c1cccc(NC(=O)CN(C)C)c1 | 49.9 |
| CC(=O)c1cccc([N]C(=O)CN(C)C)c1 | CC(=O)c1cccc([N-]C(=O)CN(C)C)c1 | 72.2 |
| CC(=O)c1cccc(NC(=O)[CH]N(C)C)c1 | CC(=O)c1cccc(NC(=O)[CH-]N(C)C)c1 | 42.2 |